Calculated conformers of O=C1N[C@H](CF)[C@H]1C(F)F (isolated molecules, atoms numbered as in the SMILES, hydrogens last, ±0.4 kJ/mol)

conformer: shape | energy above the lowest (kJ/mol)
1: N3-C4-C5-F6 69°; C4-C7-C8-F9 44° | 0.0
2: N3-C4-C5-F6 68°; C4-C7-C8-F9 175° | 5.4
3: N3-C4-C5-F6 -173°; C4-C7-C8-F9 -74° | 5.7
4: N3-C4-C5-F6 69°; C4-C7-C8-F9 53° | 10.4
5: N3-C4-C5-F6 -57°; C4-C7-C8-F9 52° | 13.0